Geometry (computed, gas phase, Å, at the energy minimum)

**CC(=O)Nc1ncccc1S(C)(=O)=O, C8H10N2O3S**

Rotational constants (GHz): 0.843, 0.554, 0.367

24
CC(=O)Nc1ncccc1S(C)(=O)=O C8H10N2O3S
C 3.010 -0.695 1.018
C 1.733 -0.831 1.791
O 1.673 -1.414 2.852
N 0.546 -0.315 1.270
C 0.315 0.489 0.169
N 1.339 1.135 -0.382
C 1.102 1.932 -1.426
C -0.154 2.156 -1.968
C -1.226 1.475 -1.408
C -0.997 0.621 -0.341
S -2.373 -0.267 0.314
C -2.105 -1.918 -0.246
O -2.266 -0.273 1.747
O -3.556 0.235 -0.315
H 3.731 -1.368 1.470
H 2.868 -0.927 -0.035
H 3.367 0.330 1.068
H -0.257 -0.499 1.860
H 1.972 2.427 -1.837
H -0.286 2.832 -2.798
H -2.235 1.586 -1.779
H -2.154 -1.934 -1.331
H -1.140 -2.264 0.117
H -2.907 -2.513 0.186

**C=CC[C@@H](C#N)c1ccc(Cl)cc1, C11H10ClN**

Rotational constants (GHz): 1.650, 0.309, 0.274

23
C=CC[C@@H](C#N)c1ccc(Cl)cc1 C11H10ClN
C 1.547 3.652 0.235
C 0.637 2.850 0.786
C 0.075 1.642 0.106
C 0.435 0.327 0.834
C -0.081 0.363 2.207
N -0.520 0.416 3.275
C -0.083 -0.876 0.077
C 0.683 -1.398 -0.964
C 0.218 -2.460 -1.729
C -1.029 -3.000 -1.445
Cl -1.618 -4.322 -2.391
C -1.807 -2.499 -0.411
C -1.328 -1.436 0.347
H 1.923 3.471 -0.764
H 1.932 4.511 0.763
H 0.277 3.056 1.788
H 0.459 1.570 -0.913
H -1.013 1.704 0.045
H 1.523 0.263 0.903
H 1.656 -0.975 -1.180
H 0.813 -2.869 -2.531
H -2.771 -2.937 -0.201
H -1.928 -1.054 1.163

**CC(=O)[C@@H]1N[C@@H]1B(O)O, C4H8BNO3**

Rotational constants (GHz): 2.395, 1.305, 1.119

17
CC(=O)[C@@H]1N[C@@H]1B(O)O C4H8BNO3
C 0.087 0.215 -2.479
C -0.514 0.100 -1.111
O -1.214 0.966 -0.622
C -0.194 -1.128 -0.328
N -1.058 -1.430 0.814
C 0.283 -0.884 1.069
B 0.506 0.582 1.603
O -0.275 1.161 2.556
O 1.589 1.262 1.144
H -0.287 -0.589 -3.114
H 1.169 0.098 -2.410
H -0.159 1.178 -2.916
H 0.183 -1.982 -0.873
H -1.727 -0.662 0.856
H 0.969 -1.637 1.443
H -1.019 0.621 2.821
H 1.660 2.130 1.548